Calculated vibrations (gas phase, harmonic)

CNNc1cc(NC)c(C=O)n1C(C)(C)C, C11H20N4O:

Vibrational wavenumbers, cm⁻¹: 40, 66, 72, 100, 114, 149, 155, 166, 180, 200, 211, 244, 250, 276, 280, 302, 307, 333, 342, 350, 381, 403, 416, 434, 465, 490, 571, 614, 635, 681, 683, 721, 760, 804, 831, 849, 906, 939, 948, 950, 969, 1011, 1015, 1051, 1062, 1086, 1120, 1141, 1148, 1156, 1176, 1221, 1224, 1227, 1261, 1267, 1273, 1327, 1400, 1403, 1406, 1418, 1434, 1446, 1452, 1468, 1477, 1480, 1490, 1493, 1497, 1497, 1505, 1510, 1518, 1523, 1527, 1531, 1549, 1574, 1623, 1669, 2982, 2999, 3001, 3042, 3051, 3058, 3070, 3091, 3120, 3121, 3131, 3137, 3139, 3140, 3171, 3186, 3244, 3425, 3445, 3523
Zero-point energy: 196.3 kcal/mol
Entropy at 298.15 K (vibrations below 60 cm^-1 counted as 60): 550.2 J/(mol K)
Rotational constants (GHz): 0.717, 0.414, 0.292

CNNc1ccccc1CN[C@]1(C(N)=O)CCCCO1, C14H22N4O2:

Vibrational wavenumbers, cm⁻¹: 24, 42, 52, 61, 87, 100, 124, 130, 162, 187, 197, 213, 251, 280, 294, 307, 316, 346, 363, 377, 382, 419, 430, 468, 480, 507, 523, 554, 568, 578, 607, 639, 675, 683, 703, 755, 761, 768, 795, 829, 836, 852, 868, 872, 886, 911, 932, 951, 979, 986, 990, 1006, 1009, 1060, 1073, 1079, 1104, 1116, 1119, 1128, 1166, 1176, 1178, 1186, 1218, 1223, 1224, 1236, 1240, 1255, 1299, 1304, 1323, 1333, 1354, 1358, 1372, 1382, 1394, 1401, 1420, 1452, 1482, 1489, 1491, 1493, 1499, 1501, 1504, 1516, 1518, 1530, 1537, 1575, 1591, 1639, 1658, 1764, 3008, 3030, 3031, 3046, 3051, 3072, 3081, 3088, 3092, 3094, 3105, 3129, 3132, 3170, 3184, 3202, 3210, 3469, 3497, 3511, 3588, 3733
Zero-point energy: 228.2 kcal/mol
Entropy at 298.15 K (vibrations below 60 cm^-1 counted as 60): 586.7 J/(mol K)
Rotational constants (GHz): 0.534, 0.224, 0.187

CNNc1ncnc(C(C)=O)n1, C6H9N5O:

Vibrational wavenumbers, cm⁻¹: 23, 77, 79, 131, 144, 154, 173, 209, 267, 353, 396, 409, 477, 503, 521, 540, 610, 678, 723, 764, 828, 838, 945, 991, 998, 1016, 1032, 1048, 1163, 1176, 1193, 1194, 1252, 1294, 1340, 1398, 1429, 1449, 1456, 1468, 1474, 1495, 1515, 1546, 1569, 1597, 1626, 1779, 3033, 3059, 3116, 3131, 3144, 3173, 3189, 3501, 3649
Zero-point energy: 103.4 kcal/mol
Entropy at 298.15 K (vibrations below 60 cm^-1 counted as 60): 447.8 J/(mol K)
Rotational constants (GHz): 1.509, 0.691, 0.491

CNS(=O)(=O)[C@]1(N)CCC[C@](NN)(S(N)(=O)=O)C1, C7H19N5O4S2:

Vibrational wavenumbers, cm⁻¹: 45, 53, 68, 84, 96, 117, 135, 150, 183, 197, 215, 229, 245, 258, 267, 275, 284, 302, 313, 322, 339, 359, 381, 398, 412, 415, 434, 465, 482, 507, 524, 563, 586, 607, 624, 649, 682, 730, 757, 829, 839, 850, 860, 895, 917, 923, 938, 960, 1013, 1055, 1060, 1081, 1093, 1099, 1113, 1147, 1153, 1162, 1169, 1174, 1182, 1232, 1236, 1268, 1324, 1336, 1345, 1356, 1364, 1379, 1382, 1392, 1398, 1407, 1437, 1465, 1484, 1488, 1490, 1502, 1504, 1524, 1525, 1591, 1668, 1691, 3044, 3051, 3055, 3057, 3058, 3099, 3108, 3113, 3115, 3133, 3159, 3475, 3496, 3533, 3552, 3581, 3582, 3589, 3646
Zero-point energy: 192.3 kcal/mol
Entropy at 298.15 K (vibrations below 60 cm^-1 counted as 60): 592.3 J/(mol K)
Rotational constants (GHz): 0.630, 0.240, 0.220

CNS(=O)(=O)[C@@H]1C[C@H](C)C1, C6H13NO2S:

Vibrational wavenumbers, cm⁻¹: 50, 57, 76, 133, 169, 230, 236, 246, 299, 316, 392, 403, 424, 492, 540, 604, 612, 739, 807, 845, 893, 905, 943, 974, 1000, 1059, 1099, 1128, 1138, 1148, 1150, 1165, 1180, 1235, 1241, 1252, 1270, 1296, 1321, 1374, 1387, 1420, 1431, 1467, 1478, 1501, 1502, 1504, 1506, 1523, 3030, 3053, 3054, 3070, 3073, 3097, 3108, 3109, 3131, 3141, 3146, 3148, 3580
Zero-point energy: 122.8 kcal/mol
Entropy at 298.15 K (vibrations below 60 cm^-1 counted as 60): 437.9 J/(mol K)
Rotational constants (GHz): 2.472, 0.691, 0.660

CNS(=O)(=O)[C@@H]1C[C@@H](C)C1, C6H13NO2S:

Vibrational wavenumbers, cm⁻¹: 59, 65, 86, 134, 172, 213, 236, 238, 296, 302, 398, 413, 431, 495, 550, 602, 689, 698, 800, 858, 873, 909, 940, 962, 1001, 1070, 1082, 1099, 1145, 1149, 1151, 1166, 1180, 1215, 1229, 1254, 1280, 1302, 1316, 1370, 1384, 1418, 1430, 1466, 1474, 1496, 1500, 1502, 1505, 1524, 3026, 3053, 3064, 3068, 3087, 3099, 3106, 3108, 3131, 3133, 3135, 3148, 3579
Zero-point energy: 122.8 kcal/mol
Entropy at 298.15 K (vibrations below 60 cm^-1 counted as 60): 436.2 J/(mol K)
Rotational constants (GHz): 2.561, 0.714, 0.681